Computed acidities (isolated molecules, 298.15 K, ±2 kJ/mol)

CS(=O)(=O)C1CCNO1

ion formed,atom,deprotonation enthalpy (kJ/mol)
[CH2-]S(=O)(=O)C1CCNO1,C,1511.7
CS(=O)(=O)[C-]1CCNO1,C,1531.8
CS(=O)(=O)C1CC[N-]O1,N,1544.1

CS(=O)(=O)C1CCSO1

ion formed,atom,deprotonation enthalpy (kJ/mol)
[CH2-]S(=O)(=O)C1CCSO1,C,1512.2

CS(=O)(=O)C1CNCN1

ion formed,atom,deprotonation enthalpy (kJ/mol)
[CH2-]S(=O)(=O)C1CNCN1,C,1516.7
CS(=O)(=O)C1C[N-]CN1,N,1549.6
CS(=O)(=O)[C-]1CNCN1,C,1550.2

CS(=O)(=O)C1CNCO1

ion formed,atom,deprotonation enthalpy (kJ/mol)
[CH2-]S(=O)(=O)C1CNCO1,C,1517.7
CS(=O)(=O)C1C[N-]CO1,N,1529.8
CS(=O)(=O)[C-]1CNCO1,C,1549.9

CS(=O)(=O)C1CNCS1

ion formed,atom,deprotonation enthalpy (kJ/mol)
CS(=O)(=O)[C-]1CNCS1,C,1495.5
[CH2-]S(=O)(=O)C1CNCS1,C,1495.9

CS(=O)(=O)C1NCCS1

ion formed,atom,deprotonation enthalpy (kJ/mol)
CS(=O)(=O)C1[N-]CCS1,N,1487.2
[CH2-]S(=O)(=O)C1NCCS1,C,1508.4
CS(=O)(=O)[C-]1NCCS1,C,1516.7